Conformers of CN(/C=C\CCO)CF (calculated, gas phase, atoms numbered as in the SMILES, hydrogens last, ±0.4 kJ/mol)

| conformer | shape | energy above the lowest (kJ/mol) |
| --- | --- | --- |
| 1 | C1-N2-C3-C4 -148°; C3-C4-C5-C6 -101°; C4-C5-C6-O7 59°; C5-C6-O7-H19 -60°; C1-N2-C8-F9 73° | 0.00 |
| 2 | C1-N2-C3-C4 -13°; C3-C4-C5-C6 -94°; C4-C5-C6-O7 61°; C5-C6-O7-H19 -58°; C1-N2-C8-F9 -71° | 0.32 |
| 3 | C1-N2-C3-C4 -73°; C3-C4-C5-C6 -68°; C4-C5-C6-O7 75°; C5-C6-O7-H19 -40°; C1-N2-C8-F9 -65° | 6.91 |
| 4 | C1-N2-C3-C4 -138°; C3-C4-C5-C6 -3°; C4-C5-C6-O7 63°; C5-C6-O7-H19 -72°; C1-N2-C8-F9 -61° | 8.10 |
| 5 | C1-N2-C3-C4 -66°; C3-C4-C5-C6 -140°; C4-C5-C6-O7 -61°; C5-C6-O7-H19 -65°; C1-N2-C8-F9 -65° | 10.76 |